Conformers (computed, gas phase, atoms numbered as in the SMILES, hydrogens last, ±0.4 kJ/mol)

C[S@](=O)[C@H](N)C(=O)NCBr:

conformer: shape | relative energy (kJ/mol)
- 1: C1-S2-C4-N5 -63°; S2-C4-N5-H15 120°; S2-C4-C6-O7 127°; C4-C6-N8-C9 174°; C6-N8-C9-Br10 -83°; hydrogen bond N5-H···O7 2.12 Å; hydrogen bond N8-H···O3 1.94 Å | 0.0
- 2: C1-S2-C4-N5 73°; S2-C4-N5-H15 -58°; S2-C4-C6-O7 -31°; C4-C6-N8-C9 -172°; C6-N8-C9-Br10 88° | 5.3
- 3: C1-S2-C4-N5 164°; S2-C4-N5-H15 -35°; S2-C4-C6-O7 -68°; C4-C6-N8-C9 175°; C6-N8-C9-Br10 -86°; hydrogen bond N5-H···O3 2.26 Å | 11.5

C[S@](=O)[C@H](N)C(=O)NCC(N)=O:

- 1: C1-S2-C4-N5 -70°; S2-C4-N5-H17 135°; S2-C4-C6-O7 108°; C4-C6-N8-C9 169°; C6-N8-C9-C10 -96°; hydrogen bond N5-H···O7 2.16 Å; hydrogen bond N8-H···O3 2.24 Å; hydrogen bond N11-H···O3 1.99 Å | 0.0
- 2: C1-S2-C4-N5 -63°; S2-C4-N5-H17 118°; S2-C4-C6-O7 130°; C4-C6-N8-C9 176°; C6-N8-C9-C10 84°; hydrogen bond N5-H···O7 2.11 Å; hydrogen bond N8-H···O3 1.97 Å; hydrogen bond N11-H···O7 2.04 Å | 5.1
- 3: C1-S2-C4-N5 75°; S2-C4-N5-H17 58°; S2-C4-C6-O7 -37°; C4-C6-N8-C9 180°; C6-N8-C9-C10 -82°; hydrogen bond N11-H···O7 2.05 Å | 9.7
- 4: C1-S2-C4-N5 73°; S2-C4-N5-H17 -55°; S2-C4-C6-O7 -39°; C4-C6-N8-C9 177°; C6-N8-C9-C10 83°; hydrogen bond N11-H···O7 2.04 Å | 10.3
- 5: C1-S2-C4-N5 70°; S2-C4-N5-H17 -66°; S2-C4-C6-O7 -25°; C4-C6-N8-C9 -159°; C6-N8-C9-C10 72° | 11.9

C[S@](=O)[C@H](N)C(=O)NCC=O:

- 1: C1-S2-C4-N5 -63°; S2-C4-N5-H16 -123°; S2-C4-C6-O7 130°; C4-C6-N8-C9 176°; C6-N8-C9-C10 68°; hydrogen bond N5-H···O7 2.11 Å; hydrogen bond N8-H···O3 1.96 Å | 0.0
- 2: C1-S2-C4-N5 74°; S2-C4-N5-H16 24°; S2-C4-C6-O7 -60°; C4-C6-N8-C9 -175°; C6-N8-C9-C10 92°; hydrogen bond N5-H···O3 2.06 Å; hydrogen bond N8-H···N5 2.17 Å | 0.5
- 3: C1-S2-C4-N5 75°; S2-C4-N5-H16 25°; S2-C4-C6-O7 -61°; C4-C6-N8-C9 -180°; C6-N8-C9-C10 -173°; hydrogen bond N5-H···O3 2.07 Å | 1.2
- 4: C1-S2-C4-N5 179°; S2-C4-N5-H16 -68°; S2-C4-C6-O7 -134°; C4-C6-N8-C9 -178°; C6-N8-C9-C10 76°; hydrogen bond N8-H···O3 1.91 Å | 2.2
- 5: C1-S2-C4-N5 76°; S2-C4-N5-H16 139°; S2-C4-C6-O7 -64°; C4-C6-N8-C9 170°; C6-N8-C9-C10 -96°; hydrogen bond N5-H···O3 2.06 Å; hydrogen bond N8-H···N5 2.15 Å | 4.3

C[S@](=O)[C@@H](N)C(=O)NCCC(=O)O:

- 1: C1-S2-C4-N5 -71°; S2-C4-N5-H18 92°; S2-C4-C6-O7 -111°; C4-C6-N8-C9 -173°; C6-N8-C9-C10 74°; hydrogen bond N8-H···O3 2.12 Å | 0.0
- 2: C1-S2-C4-N5 154°; S2-C4-N5-H18 58°; S2-C4-C6-O7 37°; C4-C6-N8-C9 178°; C6-N8-C9-C10 -84° | 0.6
- 3: C1-S2-C4-N5 156°; S2-C4-N5-H18 -40°; S2-C4-C6-O7 75°; C4-C6-N8-C9 172°; C6-N8-C9-C10 -84°; hydrogen bond N5-H···O3 2.19 Å | 3.3
- 4: C1-S2-C4-N5 157°; S2-C4-N5-H18 -39°; S2-C4-C6-O7 78°; C4-C6-N8-C9 179°; C6-N8-C9-C10 88°; hydrogen bond N5-H···O3 2.20 Å | 4.6
- 5: C1-S2-C4-N5 -73°; S2-C4-N5-H18 93°; S2-C4-C6-O7 -111°; C4-C6-N8-C9 -173°; C6-N8-C9-C10 74°; hydrogen bond N8-H···O3 2.12 Å | 6.8

C[S@](=O)[C@H](N)C(=O)NCc1ccco1:

- 1: C1-S2-C4-N5 -62°; S2-C4-N5-H19 115°; S2-C4-C6-O7 133°; C4-C6-N8-C9 -178°; C6-N8-C9-C10 86°; hydrogen bond N5-H···O7 2.09 Å; hydrogen bond N8-H···O3 1.98 Å | 0.0
- 2: C1-S2-C4-N5 -63°; S2-C4-N5-H19 119°; S2-C4-C6-O7 128°; C4-C6-N8-C9 179°; C6-N8-C9-C10 165°; hydrogen bond N5-H···O7 2.10 Å; hydrogen bond N8-H···O3 1.99 Å | 2.3
- 3: C1-S2-C4-N5 74°; S2-C4-N5-H19 -57°; S2-C4-C6-O7 -39°; C4-C6-N8-C9 -173°; C6-N8-C9-C10 81° | 3.0
- 4: C1-S2-C4-N5 74°; S2-C4-N5-H19 56°; S2-C4-C6-O7 -37°; C4-C6-N8-C9 173°; C6-N8-C9-C10 -88° | 4.7
- 5: C1-S2-C4-N5 75°; S2-C4-N5-H19 59°; S2-C4-C6-O7 -39°; C4-C6-N8-C9 -172°; C6-N8-C9-C10 111° | 5.2